## Heats of reaction, calculated (gas phase, 298.15 K, machine-learned potential, ±0.7 kcal/mol)

{"reaction": "FCC(=S)Cc1ccc(Cl)cc1 + C ⇌ CCF + S=CCc1ccc(Cl)cc1", "delta_h_kcal_per_mol": 5.4, "delta_g_kcal_per_mol": 3.1}